Calculated positions (Å) and forces (kcal/mol/Å, ±0.2), distorted molecules. Atoms in the order of the SMILES, hydrogens last

**CC(=O)C[C@@H](O)[C@H](O)COC(C)=O**

Energy above the relaxed shape: 42.7 kcal/mol

atom x y z Fx Fy Fz
C1 -0.847 -1.300 4.089 -40.7 -34.2 -18.0
C2 0.225 -1.255 2.986 -42.8 17.3 101.6
O3 1.303 -1.683 3.239 55.5 -30.5 -2.2
C4 -0.106 -0.513 1.843 -33.1 -14.8 -114.5
C5 1.073 -0.229 0.942 19.7 15.1 28.3
O6 1.722 -1.402 0.524 -2.7 5.1 -24.7
C7 0.715 0.551 -0.284 5.6 38.7 -57.6
O8 0.172 1.821 0.136 11.6 -15.7 10.5
C9 -0.278 -0.192 -1.220 69.8 -27.2 -0.1
O10 -0.140 0.098 -2.606 34.1 4.2 -59.2
C11 -0.492 1.352 -3.183 -36.9 -99.6 183.9
C12 -0.444 1.396 -4.542 63.4 -39.3 -132.2
O13 -1.038 2.055 -2.379 -4.1 60.1 -11.1
H14 -1.177 -0.324 4.470 8.5 -3.8 -8.0
H15 -0.548 -1.946 4.917 6.0 6.4 -3.6
H16 -1.785 -1.806 3.655 26.5 19.4 12.1
H17 -0.787 -1.205 1.222 12.5 18.1 18.9
H18 -0.679 0.379 1.964 -8.9 13.2 14.5
H19 1.730 0.436 1.553 0.2 -10.6 -11.9
H20 2.068 -1.876 1.269 2.3 -1.0 18.2
H21 1.694 0.743 -0.916 -39.1 -12.5 27.6
H22 -0.293 2.230 -0.601 1.3 -6.9 -3.2
H23 -1.265 -0.045 -0.977 -52.5 10.3 23.3
H24 0.007 -1.288 -1.096 -12.6 29.8 -13.7
H25 0.639 1.338 -4.905 -28.3 3.7 13.4
H26 -0.825 2.304 -4.877 -18.5 32.5 -16.4
H27 -0.893 0.517 -5.091 3.3 22.0 24.2

**CC(C)(C)CC#CCc1ccccc1**

Energy above the relaxed shape: 10.2 kcal/mol

atom x y z Fx Fy Fz
C1 -1.896 1.028 1.139 -31.9 41.6 17.3
C2 -2.769 0.454 0.050 6.0 -29.6 -7.5
C3 -4.223 0.351 0.488 5.5 41.3 1.7
C4 -2.657 1.277 -1.206 -14.3 23.0 -3.1
C5 -2.285 -1.010 -0.252 -30.7 6.5 13.6
C6 -0.936 -1.106 -0.692 30.2 0.9 -7.1
C7 0.211 -1.136 -1.064 1.1 2.9 0.9
C8 1.595 -1.153 -1.492 32.2 -25.2 -19.6
C9 2.656 -0.714 -0.508 -16.1 26.5 48.2
C10 2.312 -0.391 0.869 -32.2 -38.7 -73.6
C11 3.255 -0.003 1.735 29.9 18.8 34.7
C12 4.577 0.161 1.323 20.6 3.5 21.7
C13 4.931 -0.138 0.024 2.5 15.2 -5.0
C14 3.966 -0.509 -0.909 -12.6 -11.6 21.8
H15 -0.865 1.138 0.875 13.8 -2.9 -7.1
H16 -1.985 0.489 2.074 1.8 -8.1 2.9
H17 -2.291 2.063 1.370 11.6 -20.1 -4.5
H18 -4.318 -0.201 1.387 -1.9 -15.0 21.4
H19 -4.861 -0.075 -0.250 -7.2 -11.7 -16.8
H20 -4.634 1.363 0.684 6.3 -9.8 -0.6
H21 -3.280 0.884 -1.999 -3.1 -6.7 -4.9
H22 -3.017 2.314 -1.049 6.4 -10.8 2.6
H23 -1.646 1.323 -1.567 11.4 0.5 -2.8
H24 -2.924 -1.436 -1.030 -3.9 -1.2 3.2
H25 -2.414 -1.601 0.671 -1.4 2.1 -7.6
H26 1.771 -0.571 -2.404 -10.3 1.9 2.2
H27 1.907 -2.187 -1.812 -13.3 15.0 6.9
H28 1.277 -0.579 1.149 5.0 5.5 2.9
H29 3.016 0.215 2.769 -2.9 -0.6 -1.4
H30 5.327 0.507 2.075 -14.5 -8.5 -20.3
H31 5.935 0.032 -0.325 5.7 -2.3 1.8
H32 4.252 -0.726 -1.903 6.3 -2.4 -22.2

**C=C[C@@H](Cc1ccccc1)N/C=C\CC(=O)O**

Energy above the relaxed shape: 70.8 kcal/mol

atom x y z Fx Fy Fz
C1 -0.857 3.956 -1.041 0.8 65.6 22.0
C2 -0.833 2.742 -1.467 -21.1 -90.9 -14.9
C3 -0.696 1.555 -0.512 56.8 -27.2 -22.0
C4 -1.852 0.603 -0.429 -80.3 125.6 -9.1
C5 -1.751 -0.492 0.450 8.5 -46.4 31.7
C6 -1.401 -0.267 1.786 -13.9 -86.1 14.7
C7 -1.313 -1.437 2.637 28.7 50.1 -12.0
C8 -1.409 -2.736 2.096 7.5 107.2 3.6
C9 -1.613 -2.901 0.788 -65.5 -36.2 -70.2
C10 -1.927 -1.794 -0.026 26.5 -13.5 10.1
N11 0.393 0.665 -1.025 82.6 88.3 -21.3
C12 1.850 1.282 -0.900 -192.2 46.2 0.9
C13 2.922 0.614 -0.955 80.3 -49.4 3.0
C14 2.994 -0.914 -1.105 128.5 58.8 98.5
C15 2.664 -1.591 0.196 101.1 -29.9 94.8
O16 3.490 -1.931 1.136 -70.8 35.0 -91.4
O17 1.387 -1.812 0.326 -17.6 29.4 -80.3
H18 -0.693 4.299 -0.025 0.8 -14.0 3.5
H19 -1.053 4.778 -1.683 -1.4 11.6 -17.7
H20 -1.042 2.442 -2.530 8.1 11.8 25.5
H21 -0.417 1.884 0.482 -3.4 11.1 7.1
H22 -2.149 0.362 -1.400 -4.2 -19.4 -39.4
H23 -2.747 1.339 -0.138 31.9 -35.5 -2.9
H24 -1.286 0.719 2.145 4.7 17.7 11.7
H25 -0.927 -1.250 3.662 -16.8 -10.8 -14.9
H26 -1.284 -3.492 2.704 13.3 -87.9 67.6
H27 -1.911 -3.941 0.396 23.9 37.7 11.3
H28 -2.139 -2.014 -1.061 -4.1 9.3 -3.3
H29 0.360 -0.259 -0.717 -1.5 -34.4 20.8
H30 1.708 2.395 -0.808 15.6 -30.8 -2.2
H31 3.831 1.199 -0.822 1.5 -11.9 -3.5
H32 2.384 -1.240 -1.783 -76.9 -41.9 -97.0
H33 4.100 -1.096 -1.315 -38.4 -7.1 0.6
H34 1.154 -2.160 1.131 -13.0 -32.0 74.8